**Bond lengths and angles, computed (gas phase, atoms numbered as in the SMILES, hydrogens last)**

c1nn[nH]c1S[C@@H]1CC[C@@H]2COC[C@@H]2C1

| bond | length (Å) |
| --- | --- |
| C1:N2 | 1.358 |
| N2:N3 | 1.307 |
| N3:N4 | 1.334 |
| N4:C5 | 1.357 |
| C5-S6 | 1.740 |
| S6-C7 | 1.829 |
| C7-C8 | 1.522 |
| C8-C9 | 1.527 |
| C9-C10 | 1.524 |
| C10-C11 | 1.531 |
| C11-O12 | 1.429 |
| O12-C13 | 1.425 |
| C13-C14 | 1.520 |
| C14-C15 | 1.530 |
| C5:C1 | 1.376 |
| C15-C7 | 1.521 |
| C14-C10 | 1.533 |

| angle | value (degrees) |
| --- | --- |
| N2-C1-C5 | 109.2 |
| C1-N2-N3 | 108.8 |
| N2-N3-N4 | 107.1 |
| N3-N4-C5 | 112.1 |
| N4-C5-S6 | 123.4 |
| N4-C5-C1 | 102.8 |
| S6-C5-C1 | 133.8 |
| C5-S6-C7 | 101.4 |
| S6-C7-C8 | 112.4 |
| S6-C7-C15 | 112.6 |
| C8-C7-C15 | 110.8 |
| C7-C8-C9 | 110.5 |
| C8-C9-C10 | 113.1 |
| C9-C10-C11 | 115.5 |

c1nn[nH]c1S[C@@H]1CC[C@H]2COC[C@H]2C1

| bond | length (Å) |
| --- | --- |
| C1:N2 | 1.358 |
| N2:N3 | 1.307 |
| N3:N4 | 1.334 |
| N4:C5 | 1.357 |
| C5-S6 | 1.740 |
| S6-C7 | 1.828 |
| C7-C8 | 1.521 |
| C8-C9 | 1.525 |
| C9-C10 | 1.526 |
| C10-C11 | 1.519 |
| C11-O12 | 1.427 |
| O12-C13 | 1.427 |
| C13-C14 | 1.532 |
| C14-C15 | 1.527 |
| C5:C1 | 1.376 |
| C15-C7 | 1.523 |
| C14-C10 | 1.534 |

| angle | value (degrees) |
| --- | --- |
| N2-C1-C5 | 109.2 |
| C1-N2-N3 | 108.8 |
| N2-N3-N4 | 107.1 |
| N3-N4-C5 | 112.1 |
| N4-C5-S6 | 123.4 |
| N4-C5-C1 | 102.8 |
| S6-C5-C1 | 133.8 |
| C5-S6-C7 | 101.7 |
| S6-C7-C8 | 113.2 |
| S6-C7-C15 | 111.8 |
| C8-C7-C15 | 111.2 |
| C7-C8-C9 | 109.9 |
| C8-C9-C10 | 112.0 |
| C9-C10-C11 | 111.4 |